Electron affinities of radicals, computed (gas phase, 298.15 K, ±0.5 kcal/mol)

radical,anion,electron affinity (kcal/mol)
COc1ccc(C[NH])s1,COc1ccc(C[NH-])s1,26.3
CN(C)c1ccc([O])s1,CN(C)c1ccc([O-])s1,36.6
[CH2]S(=O)c1ccc(O)s1,[CH2-]S(=O)c1ccc(O)s1,51.1
CS(=O)c1ccc([O])s1,CS(=O)c1ccc([O-])s1,62.1